Acidities of CO[SiH2]S (calculated, gas phase, 298.15 K, from a machine-learned potential, ±1.6 kJ/mol):

| ion formed | atom | deprotonation enthalpy (kJ/mol) |
| --- | --- | --- |
| CO[SiH2][S-] | S | 1391 |